## Conformers, calculated (isolated molecules, atoms numbered as in the SMILES, hydrogens last, from a machine-learned potential, ±0.1 kcal/mol)

### C[C@H](NC(=O)N[C@@H]1Cc2nc[nH]c21)c1cnno1

| conformer | shape | ΔE (kcal/mol) |
| --- | --- | --- |
| 1 | C1-C2-N3-C4 163°; C2-N3-C4-O5 -13°; N3-C4-N6-C7 169°; C4-N6-C7-C8 -83°; C1-C2-C14-C15 -139° | 0.00 |
| 2 | C1-C2-N3-C4 163°; C2-N3-C4-O5 -15°; N3-C4-N6-C7 169°; C4-N6-C7-C8 -96°; C1-C2-C14-C15 -141° | 0.03 |
| 3 | C1-C2-N3-C4 156°; C2-N3-C4-O5 6°; N3-C4-N6-C7 -169°; C4-N6-C7-C8 173°; C1-C2-C14-C15 -141° | 0.49 |
| 4 | C1-C2-N3-C4 165°; C2-N3-C4-O5 -17°; N3-C4-N6-C7 -177°; C4-N6-C7-C8 -133°; C1-C2-C14-C15 -131° | 0.49 |
| 5 | C1-C2-N3-C4 163°; C2-N3-C4-O5 -12°; N3-C4-N6-C7 -10°; C4-N6-C7-C8 -75°; C1-C2-C14-C15 -138° | 1.47 |

### CCC[C@H](C=O)CCO

| conformer | shape | ΔE (kcal/mol) |
| --- | --- | --- |
| 1 | C1-C2-C3-C4 -178°; C2-C3-C4-C5 67°; C3-C4-C5-O6 -126°; C3-C4-C7-C8 -152°; C4-C7-C8-O9 -51°; hydrogen bond O9-H···O6 2.14 Å | 0.00 |
| 2 | C1-C2-C3-C4 63°; C2-C3-C4-C5 -78°; C3-C4-C5-O6 150°; C3-C4-C7-C8 176°; C4-C7-C8-O9 49°; hydrogen bond O9-H···O6 2.19 Å | 0.78 |
| 3 | C1-C2-C3-C4 59°; C2-C3-C4-C5 -175°; C3-C4-C5-O6 -114°; C3-C4-C7-C8 55°; C4-C7-C8-O9 85°; hydrogen bond O9-H···O6 1.88 Å | 1.14 |
| 4 | C1-C2-C3-C4 -176°; C2-C3-C4-C5 -61°; C3-C4-C5-O6 -103°; C3-C4-C7-C8 -174°; C4-C7-C8-O9 59° | 1.23 |
| 5 | C1-C2-C3-C4 -178°; C2-C3-C4-C5 67°; C3-C4-C5-O6 -122°; C3-C4-C7-C8 -162°; C4-C7-C8-O9 -180° | 1.33 |

### COc1ccc(C(=O)/C=C\CO)cc1

| conformer | shape | ΔE (kcal/mol) |
| --- | --- | --- |
| 1 | C1-O2-C3-C4 0°; C5-C6-C7-O8 168°; C6-C7-C9-C10 152°; C9-C10-C11-O12 77°; C10-C11-O12-H24 -69°; hydrogen bond O12-H···O8 1.99 Å | 0.00 |
| 2 | C1-O2-C3-C4 180°; C5-C6-C7-O8 -168°; C6-C7-C9-C10 -155°; C9-C10-C11-O12 -76°; C10-C11-O12-H24 69°; hydrogen bond O12-H···O8 1.98 Å | 0.01 |
| 3 | C1-O2-C3-C4 180°; C5-C6-C7-O8 14°; C6-C7-C9-C10 -168°; C9-C10-C11-O12 37°; C10-C11-O12-H24 -64°; hydrogen bond O12-H···O8 1.82 Å | 0.92 |
| 4 | C1-O2-C3-C4 180°; C5-C6-C7-O8 165°; C6-C7-C9-C10 171°; C9-C10-C11-O12 -40°; C10-C11-O12-H24 64°; hydrogen bond O12-H···O8 1.82 Å | 0.94 |

### CSCO/C=C/C=O

| conformer | shape | ΔE (kcal/mol) |
| --- | --- | --- |
| 1 | C1-S2-C3-O4 -69°; S2-C3-O4-C5 -77°; C3-O4-C5-C6 2°; C5-C6-C7-O8 180° | 0.00 |
| 2 | C1-S2-C3-O4 -64°; S2-C3-O4-C5 -66°; C3-O4-C5-C6 -179°; C5-C6-C7-O8 -179° | 0.43 |
| 3 | C1-S2-C3-O4 -70°; S2-C3-O4-C5 180°; C3-O4-C5-C6 1°; C5-C6-C7-O8 -179° | 0.61 |
| 4 | C1-S2-C3-O4 -68°; S2-C3-O4-C5 -77°; C3-O4-C5-C6 1°; C5-C6-C7-O8 2° | 1.67 |
| 5 | C1-S2-C3-O4 85°; S2-C3-O4-C5 -97°; C3-O4-C5-C6 0°; C5-C6-C7-O8 180° | 2.12 |

### CSCO/C=C\C=O

| conformer | shape | ΔE (kcal/mol) |
| --- | --- | --- |
| 1 | C1-S2-C3-O4 64°; S2-C3-O4-C5 67°; C3-O4-C5-C6 -179°; C5-C6-C7-O8 180° | 0.00 |
| 2 | C1-S2-C3-O4 -69°; S2-C3-O4-C5 175°; C3-O4-C5-C6 178°; C5-C6-C7-O8 179° | 2.25 |
| 3 | C1-S2-C3-O4 69°; S2-C3-O4-C5 177°; C3-O4-C5-C6 175°; C5-C6-C7-O8 -180° | 2.30 |
| 4 | C1-S2-C3-O4 -60°; S2-C3-O4-C5 -71°; C3-O4-C5-C6 166°; C5-C6-C7-O8 -1° | 2.42 |

### CC(C)CNC(=O)OCN

| conformer | shape | ΔE (kcal/mol) |
| --- | --- | --- |
| 1 | C1-C2-C4-N5 61°; C2-C4-N5-C6 -103°; C4-N5-C6-O7 0°; N5-C6-O8-C9 179°; C6-O8-C9-N10 -72° | 0.00 |
| 2 | C1-C2-C4-N5 63°; C2-C4-N5-C6 -98°; C4-N5-C6-O7 175°; N5-C6-O8-C9 179°; C6-O8-C9-N10 -71° | 1.41 |
| 3 | C1-C2-C4-N5 -176°; C2-C4-N5-C6 81°; C4-N5-C6-O7 7°; N5-C6-O8-C9 -179°; C6-O8-C9-N10 -180° | 1.81 |
| 4 | C1-C2-C4-N5 -176°; C2-C4-N5-C6 -100°; C4-N5-C6-O7 -8°; N5-C6-O8-C9 179°; C6-O8-C9-N10 177° | 1.94 |
| 5 | C1-C2-C4-N5 -61°; C2-C4-N5-C6 -78°; C4-N5-C6-O7 173°; N5-C6-O8-C9 -178°; C6-O8-C9-N10 -180° | 3.14 |